## Geometry (calculated, isolated molecules, Å, at the energy minimum)

### C=C[C@H]1C[C@H](F)[C@H](OC)[C@H]1CSc1nc(N)c(OCP(C)C)[nH]1, C15H25FN3O2PS

Rotational constants (GHz): 0.350, 0.107, 0.098

48
C=C[C@H]1C[C@H](F)[C@H](OC)[C@H]1CSc1nc(N)c(OCP(C)C)[nH]1 C15H25FN3O2PS
C -0.25 4.04 -3.80
C 0.08 3.60 -2.58
C -0.61 2.52 -1.80
C -1.99 2.10 -2.34
C -1.78 0.82 -3.16
F -2.42 -0.25 -2.52
C -0.27 0.58 -3.15
O 0.14 -0.75 -3.23
C -0.21 -1.36 -4.46
C 0.18 1.20 -1.83
C 1.68 1.28 -1.69
S 2.24 2.11 -0.17
C 1.33 1.23 1.03
N 0.13 1.56 1.50
C -0.19 0.58 2.40
N -1.43 0.55 3.05
C 0.81 -0.35 2.47
O 0.94 -1.47 3.21
C 0.15 -2.56 2.68
P -0.00 -3.95 3.88
C -0.65 -3.01 5.31
C 1.75 -4.13 4.38
N 1.78 0.08 1.59
H -1.09 3.65 -4.35
H 0.33 4.82 -4.28
H 0.93 4.05 -2.09
H -0.69 2.86 -0.76
H -2.47 2.89 -2.92
H -2.65 1.84 -1.52
H -2.20 0.87 -4.16
H 0.16 1.16 -3.98
H 0.19 -0.78 -5.30
H -1.29 -1.45 -4.56
H 0.23 -2.35 -4.46
H -0.22 0.56 -1.03
H 2.11 0.28 -1.74
H 2.11 1.88 -2.50
H -1.91 1.43 2.93
H -1.33 0.35 4.04
H 0.62 -2.93 1.76
H -0.85 -2.20 2.44
H -0.68 -3.67 6.18
H -1.67 -2.69 5.11
H -0.03 -2.14 5.54
H 2.19 -3.17 4.67
H 2.33 -4.55 3.55
H 1.81 -4.83 5.21
H 2.68 -0.34 1.44

### C=C[C@H]1C[C@H](F)[C@@H](OC)[C@H]1CSc1nc(N)c(OCP(C)C)[nH]1, C15H25FN3O2PS

Rotational constants (GHz): 0.285, 0.170, 0.137

48
C=C[C@H]1C[C@H](F)[C@@H](OC)[C@H]1CSc1nc(N)c(OCP(C)C)[nH]1 C15H25FN3O2PS
C 4.17 3.31 -0.21
C 3.27 2.64 0.51
C 2.62 1.37 0.05
C 2.85 0.23 1.08
C 1.47 -0.26 1.51
F 1.06 -1.31 0.68
C 0.54 0.92 1.25
O 0.73 1.90 2.26
C -0.12 1.69 3.37
C 1.07 1.46 -0.07
C 0.55 2.83 -0.48
S -1.26 2.87 -0.70
C -1.43 1.48 -1.74
N -0.95 1.34 -2.96
C -1.18 0.03 -3.30
N -0.87 -0.45 -4.57
C -1.81 -0.62 -2.27
O -2.27 -1.89 -2.19
C -1.61 -2.67 -1.17
P -2.38 -2.39 0.49
C -1.36 -3.58 1.44
C -3.91 -3.37 0.26
N -1.99 0.33 -1.28
H 4.62 4.22 0.16
H 4.48 2.96 -1.18
H 2.97 3.01 1.48
H 3.04 1.10 -0.92
H 3.38 0.61 1.95
H 3.42 -0.60 0.67
H 1.43 -0.63 2.53
H -0.50 0.62 1.20
H 0.11 2.47 4.10
H 0.04 0.72 3.84
H -1.17 1.77 3.07
H 0.77 0.74 -0.83
H 0.75 3.57 0.29
H 1.02 3.15 -1.40
H -0.07 0.03 -4.96
H -0.73 -1.45 -4.58
H -1.73 -3.71 -1.47
H -0.55 -2.42 -1.13
H -1.76 -3.68 2.45
H -0.34 -3.20 1.51
H -1.34 -4.57 0.97
H -4.49 -3.38 1.18
H -4.52 -2.90 -0.52
H -3.69 -4.40 -0.04
H -2.35 0.15 -0.36

### CN1C[C@H]2SC[C@@H]3CCNC[C@]32C1, C10H18N2S

Rotational constants (GHz): 0.901, 0.725, 0.492

31
CN1C[C@H]2SC[C@@H]3CCNC[C@]32C1 C10H18N2S
C -0.75 1.29 -3.10
N -0.14 1.29 -1.78
C 1.31 0.92 -1.80
C 1.25 -0.35 -1.00
S 2.47 -1.52 -0.36
C 1.00 -2.38 0.35
C 0.28 -1.22 1.06
C -1.01 -1.29 1.85
C -0.96 -0.03 2.73
N -0.72 1.17 1.94
C 0.46 1.18 1.07
C 0.26 -0.01 0.12
C -0.87 0.41 -0.82
H -0.71 0.30 -3.58
H -1.80 1.57 -3.00
H -0.26 2.01 -3.74
H 1.65 0.77 -2.83
H 1.91 1.70 -1.34
H 0.67 -1.02 -1.64
H 0.44 -2.84 -0.46
H 1.33 -3.14 1.05
H 1.04 -0.95 1.80
H -1.89 -1.29 1.21
H -1.05 -2.17 2.50
H -1.90 0.11 3.26
H -0.18 -0.20 3.48
H -0.71 1.98 2.55
H 0.47 2.13 0.54
H 1.41 1.07 1.61
H -1.66 0.98 -0.34
H -1.32 -0.46 -1.33